Effects of one substituent, calculated (gas phase, 298.15 K, machine-learned potential, ±0.5 kcal/mol)

**Bond dissociation enthalpy**

substituent: molecule, product, bond dissociation enthalpy (kcal/mol)
ethyl: CCc1ccccc1C#N, CCc1ccc[c]c1C#N + [H], 114.2
vinyl: C=Cc1ccccc1C#N, C=Cc1ccc[c]c1C#N + [H], 114.4
methoxy: COc1ccccc1C#N, COc1ccc[c]c1C#N + [H], 114.4
dimethylamino: CN(C)c1ccccc1C#N, CN(C)c1ccc[c]c1C#N + [H], 113.9
isopropyl: CC(C)c1ccccc1C#N, CC(C)c1ccc[c]c1C#N + [H], 114.2
ethynyl: C#Cc1ccccc1C#N, C#Cc1ccc[c]c1C#N + [H], 114.6
cyclopropyl: N#Cc1ccccc1C1CC1, N#Cc1[c]cccc1C1CC1 + [H], 114.2
methyl: Cc1ccccc1C#N, Cc1ccc[c]c1C#N + [H], 114.3
acetamido: CC(=O)Nc1ccccc1C#N, CC(=O)Nc1ccc[c]c1C#N + [H], 114.4
hydroxy: N#Cc1ccccc1O, N#Cc1[c]cccc1O + [H], 114.4
chloro: N#Cc1ccccc1Cl, N#Cc1[c]cccc1Cl + [H], 114.6
amino: N#Cc1ccccc1N, N#Cc1[c]cccc1N + [H], 114.2
methoxycarbonyl: COC(=O)c1ccccc1C#N, COC(=O)c1ccc[c]c1C#N + [H], 114.7
formyl: N#Cc1ccccc1C=O, N#Cc1[c]cccc1C=O + [H], 114.8
cyano: N#Cc1ccccc1C#N, N#Cc1[c]cccc1C#N + [H], 115.2
tert-butyl: CC(C)(C)c1ccccc1C#N, CC(C)(C)c1ccc[c]c1C#N + [H], 114.0
H: N#Cc1ccccc1, N#Cc1[c]cccc1 + [H], 114.5
methylthio: CSc1ccccc1C#N, CSc1ccc[c]c1C#N + [H], 114.2
acetoxy: CC(=O)Oc1ccccc1C#N, CC(=O)Oc1ccc[c]c1C#N + [H], 114.7
phenyl: N#Cc1ccccc1-c1ccccc1, N#Cc1[c]cccc1-c1ccccc1 + [H], 114.3
methylsulfonyl: CS(=O)(=O)c1ccccc1C#N, CS(=O)(=O)c1ccc[c]c1C#N + [H], 114.8
aminomethyl: N#Cc1ccccc1CN, N#Cc1[c]cccc1CN + [H], 114.2
trifluoromethyl: N#Cc1ccccc1C(F)(F)F, N#Cc1[c]cccc1C(F)(F)F + [H], 115.1
acetyl: CC(=O)c1ccccc1C#N, CC(=O)c1ccc[c]c1C#N + [H], 114.5
nitro: N#Cc1ccccc1[N+](=O)[O-], N#Cc1[c]cccc1[N+](=O)[O-] + [H], 115.3
carbamoyl: N#Cc1ccccc1C(N)=O, N#Cc1[c]cccc1C(N)=O + [H], 114.5
bromo: N#Cc1ccccc1Br, N#Cc1[c]cccc1Br + [H], 114.5
mercapto: N#Cc1ccccc1S, N#Cc1[c]cccc1S + [H], 114.3
carboxy: N#Cc1ccccc1C(=O)O, N#Cc1[c]cccc1C(=O)O + [H], 114.8
hydroxymethyl: N#Cc1ccccc1CO, N#Cc1[c]cccc1CO + [H], 114.4
benzyl: N#Cc1ccccc1Cc1ccccc1, N#Cc1[c]cccc1Cc1ccccc1 + [H], 114.2
fluoro: N#Cc1ccccc1F, N#Cc1[c]cccc1F + [H], 114.9

hydroxy: C=CCCC(O)O, C=CCC[C](O)O + [H], 96.6
propargyl: C#CCC(O)CCC=C, C#CC[C](O)CCC=C + [H], 95.2
amino: C=CCCC(N)O, C=CCC[C](N)O + [H], 93.7
4-(trifluoromethyl)phenyl: C=CCCC(O)c1ccc(C(F)(F)F)cc1, C=CCC[C](O)c1ccc(C(F)(F)F)cc1 + [H], 83.5
trimethylsilyl: C=CCCC(O)[Si](C)(C)C, C=CCC[C](O)[Si](C)(C)C + [H], 87.8
4-aminophenyl: C=CCCC(O)c1ccc(N)cc1, C=CCC[C](O)c1ccc(N)cc1 + [H], 85.1
H: C=CCCCO, C=CCC[CH]O + [H], 94.5
bromo: C=CCCC(O)Br, C=CCC[C](O)Br + [H], 95.4
methoxy: C=CCCC(O)OC, C=CCC[C](O)OC + [H], 96.7

**Deprotonation enthalpy**

substituent: molecule, product, deprotonation enthalpy (kcal/mol)
carboxy: N#CCCCCC(=O)O, N#CCCC[CH-]C(=O)O, 356.4
nitro: N#CCCCC[N+](=O)[O-], N#CCCC[CH-][N+](=O)[O-], 345.7
azidocarbonyl: N#CCCCCC(=O)N=[N+]=[N-], N#CCCC[CH-]C(=O)N=[N+]=[N-], 345.4
acetyl: CC(=O)CCCCC#N, CC(=O)[CH-]CCCC#N, 357.5
methoxycarbonyl: COC(=O)CCCCC#N, COC(=O)[CH-]CCCC#N, 360.0
formyl: N#CCCCCC=O, N#CCCC[CH-]C=O, 351.9
carbamoyl: N#CCCCCC(N)=O, N#CCCC[CH-]C(N)=O, 366.0
cyano: N#CCCCCC#N, N#C[CH-]CCCC#N, 363.7
methylsulfonyl: CS(=O)(=O)CCCCC#N, CS(=O)(=O)[CH-]CCCC#N, 358.1